# Conformers of O=[N+]([O-])N1CCO[C@H](O)C1, calculated (isolated molecules, atoms numbered as in the SMILES, hydrogens last, machine-learned potential, ±0.4 kJ/mol)

conformer	shape	energy above the lowest (kJ/mol)
1	O1-N2-N4-C5 160°; O7-C8-O9-H16 57°	0.0
2	O1-N2-N4-C5 168°; O7-C8-O9-H16 56°	1.4
3	O1-N2-N4-C5 -157°; O7-C8-O9-H16 59°	2.4
4	O1-N2-N4-C5 -30°; O7-C8-O9-H16 -132°; hydrogen bond O9-H···O3 2.07 Å	3.8
5	O1-N2-N4-C5 -152°; O7-C8-O9-H16 67°	9.3